**Calculated vibrations of O=C[C@@H]1CN(C2CC2)CCO1, C8H13NO2 (isolated molecules, harmonic)**

Harmonic vibrations (cm^-1): 58, 84, 110, 144, 167, 219, 268, 316, 392, 413, 458, 476, 495, 563, 622, 772, 819, 840, 855, 899, 908, 927, 980, 1011, 1037, 1052, 1077, 1087, 1094, 1132, 1138, 1144, 1174, 1201, 1212, 1224, 1242, 1252, 1290, 1312, 1322, 1355, 1384, 1402, 1406, 1416, 1433, 1460, 1489, 1498, 1503, 1514, 1785, 2941, 2946, 2958, 2979, 3012, 3066, 3085, 3112, 3121, 3150, 3155, 3240, 3251
Zero-point energy: 541 kJ/mol
Entropy at 298.15 K (vibrations below 60 cm^-1 counted as 60): 420.4 J/(mol K)
Rotational constants (GHz): 1.875, 0.736, 0.556